**Bond lengths and angles of C1C[C@@H]2CCN[C@@]23CSCC[C@@H]3C1, computed (isolated molecules, atoms numbered as in the SMILES, hydrogens last)**

| bond | length (Å) |
| --- | --- |
| C1-C2 | 1.520 |
| C2-C3 | 1.529 |
| C3-C4 | 1.534 |
| C4-C5 | 1.543 |
| C5-N6 | 1.476 |
| N6-C7 | 1.463 |
| C7-C8 | 1.542 |
| C8-S9 | 1.805 |
| S9-C10 | 1.807 |
| C10-C11 | 1.521 |
| C11-C12 | 1.528 |
| C12-C13 | 1.522 |
| C13-C1 | 1.521 |
| C7-C3 | 1.539 |
| C12-C7 | 1.538 |
| C1-H14 | 1.095 |
| C1-H15 | 1.091 |
| C2-H16 | 1.093 |
| C2-H17 | 1.092 |
| C3-H18 | 1.093 |
| C4-H19 | 1.089 |
| C4-H20 | 1.089 |
| C5-H21 | 1.090 |
| C5-H22 | 1.093 |
| N6-H23 | 1.013 |
| C8-H24 | 1.093 |
| C8-H25 | 1.090 |
| C10-H26 | 1.089 |
| C10-H27 | 1.092 |
| C11-H28 | 1.094 |
| C11-H29 | 1.092 |
| C12-H30 | 1.099 |
| C13-H31 | 1.092 |
| C13-H32 | 1.093 |

| angle | value (degrees) |
| --- | --- |
| C2-C1-C13 | 109.8 |
| C1-C2-C3 | 112.9 |
| C2-C3-C4 | 110.0 |
| C2-C3-C7 | 112.6 |
| C4-C3-C7 | 102.3 |
| C3-C4-C5 | 104.1 |
| C4-C5-N6 | 105.6 |
| C5-N6-C7 | 107.6 |
| N6-C7-C8 | 112.2 |
| N6-C7-C3 | 101.1 |
| N6-C7-C12 | 112.0 |
| C8-C7-C3 | 109.3 |
| C8-C7-C12 | 108.6 |
| C3-C7-C12 | 113.4 |